## Isomers (computed, isolated molecules, 298.15 K)

### C4H3N3O4 (±0.5 kcal/mol)

{"isomer": "NC(=O)c1cc([N+](=O)[O-])no1", "relative_enthalpy_kcal_per_mol": 0.3}
{"isomer": "NC(=O)c1cc([N+](=O)[O-])on1", "relative_enthalpy_kcal_per_mol": 0.0}

### C9H16O2 (±0.2 kcal/mol)

{"isomer": "CC#CC[C@@H](O)[C@H](O)C(C)C", "relative_enthalpy_kcal_per_mol": 0.5}
{"isomer": "CC#CC[C@@H](O)[C@@H](O)C(C)C", "relative_enthalpy_kcal_per_mol": 0.0}

### C7H9NO3 (±0.5 kcal/mol)

{"isomer": "C=C[C@@H]1C(=O)NC(=O)[C@H]1OC", "relative_enthalpy_kcal_per_mol": 13.3}
{"isomer": "CC(=O)O[C@@H]1C[C@H](C#N)CO1", "relative_enthalpy_kcal_per_mol": 9.2}
{"isomer": "C=C[C@@H]1C(=O)NC(=O)[C@H]1CO", "relative_enthalpy_kcal_per_mol": 0.0}

### C11H16BN5O4S (±0.3 kcal/mol)

{"isomer": "C[C@@H](B(O)O)[C@H]1S[C@@](O)(C#N)[C@@]1(C(=O)n1cncn1)N(C)C", "relative_enthalpy_kcal_per_mol": 3.5}
{"isomer": "C[C@@H](B(O)O)[C@H]1S[C@@](O)(C#N)[C@]1(C(=O)n1cncn1)N(C)C", "relative_enthalpy_kcal_per_mol": 2.6}
{"isomer": "C[C@@H](B(O)O)[C@@H]1S[C@@](O)(C#N)[C@@]1(C(=O)n1cncn1)N(C)C", "relative_enthalpy_kcal_per_mol": 1.8}
{"isomer": "C[C@@H](B(O)O)[C@@H]1S[C@@](O)(C#N)[C@]1(C(=O)n1cncn1)N(C)C", "relative_enthalpy_kcal_per_mol": 0.0}

### C11H11F (±0.2 kcal/mol)

{"isomer": "Fc1ccc(/C=C\\C2CC2)cc1", "relative_enthalpy_kcal_per_mol": 0.4}
{"isomer": "Fc1ccc(/C=C/C2CC2)cc1", "relative_enthalpy_kcal_per_mol": 0.0}

### C16H18N4O2S (±0.3 kcal/mol)

{"isomer": "CN(C)c1cccc2c1[C@@H](/N=C\\c1cc([N+](=O)[O-])ns1)CCC2", "relative_enthalpy_kcal_per_mol": 4.8}
{"isomer": "CN(C)c1cccc2c1[C@@H](/N=C/c1cc([N+](=O)[O-])ns1)CCC2", "relative_enthalpy_kcal_per_mol": 0.0}